**Bonds broken and formed (calculated, isolated molecules, 298.15 K, bond dissociation enthalpies in kJ/mol, ±2 kJ/mol)**

CC(=O)Nc1ccc(CO)[nH]1 + chlorine, ClCl → CC(=O)Nc1cc(Cl)c(CO)[nH]1 + hydrogen chloride, Cl
Broken: C-H in CC(=O)Nc1ccc(CO)[nH]1 500, Cl-Cl in chlorine, ClCl 242
Formed: C-Cl in CC(=O)Nc1cc(Cl)c(CO)[nH]1 427, H-Cl in hydrogen chloride, Cl 431
ΔH = 742 - 858 = -116 kJ/mol

CS(=O)(=O)C(O)C(=O)OC[N+](=O)[O-] + water, O → CS(=O)(=O)C(O)C(=O)O + O=[N+]([O-])CO
Broken: C-O in CS(=O)(=O)C(O)C(=O)OC[N+](=O)[O-] 418, O-H in water, O 496
Formed: C-O in CS(=O)(=O)C(O)C(=O)O 469, O-H in O=[N+]([O-])CO 453
ΔH = 914 - 922 = -8 kJ/mol

S=CCC1CC1 + chloromethane, CCl → CC(C=S)C1CC1 + hydrogen chloride, Cl
Broken: C-H in S=CCC1CC1 316, C-Cl in chloromethane, CCl 350
Formed: C-C in CC(C=S)C1CC1 274, H-Cl in hydrogen chloride, Cl 431
ΔH = 666 - 705 = -39 kJ/mol